Electron affinities of radicals (calculated, isolated molecules, 298.15 K, machine-learned potential, ±2 kJ/mol)

radical: anion; electron affinity (kJ/mol)
CC(=O)OC=CC[NH]: CC(=O)OC=CC[NH-]; 103.4
[NH]CCOC(=O)c1cc(Cl)ncc1B(O)O: [NH-]CCOC(=O)c1cc(Cl)ncc1B(O)O; 160.7
CSC1(C(=O)C2CC[C](C(=O)O)CC2)Cc2nc3cc[nH]c3cc21: CSC1(C(=O)C2CC[C-](C(=O)O)CC2)Cc2nc3cc[nH]c3cc21; 164.2
CSC1(C(=O)[C]2CCC(C(=O)O)CC2)Cc2nc3cc[nH]c3cc21: CSC1(C(=O)[C-]2CCC(C(=O)O)CC2)Cc2nc3cc[nH]c3cc21; 209.0
[CH2]C(=O)OC=CCN: [CH2-]C(=O)OC=CCN; 215.5
O=C(F)[CH]Cl: O=C(F)[CH-]Cl; 227.7
CC(=O)[CH]CC(=N)O: CC(=O)[CH-]CC(=N)O; 259.0
C1=N[N]c2ccccc21: c1ccc2[n-]ncc2c1; 272.3
CC(=O)CCC(=N)[O]: CC(=O)CCC(=N)[O-]; 291.0
CSC1(C(=O)C2CCC(C(=O)O)CC2)Cc2nc3c(cc21)[N]C=C3: CSC1(C(=O)C2CCC(C(=O)O)CC2)Cc2nc3cc[n-]c3cc21; 299.2
COC(=O)[CH]C(=O)ON=C[N+](=O)[O-]: COC(=O)[CH-]C(=O)ON=C[N+](=O)[O-]; 339.2
CSC1(C(=O)C2CCC(C([O])=O)CC2)Cc2nc3cc[nH]c3cc21: CSC1(C(=O)C2CCC(C(=O)[O-])CC2)Cc2nc3cc[nH]c3cc21; 345.5
NCCOC(=O)c1cc(Cl)ncc1B([O])O: NCCOC(=O)c1cc(Cl)ncc1B([O-])O; 368.2